**Dissociation curves of CNC and C=O, N···C, calculated (gas phase, molecules kept rigid in the shapes that they have in contact, zero with the same shapes far apart, ±0.4 kJ/mol)**

distance (Å)	energy (kJ/mol)
2.36	-9.5
2.56	-16.5
2.76	-18.1
2.96	-17.2
3.16	-15.2
3.46	-11.8
3.76	-8.9
4.26	-5.5
4.76	-3.6
5.76	-1.6
6.76	-0.8
8.76	-0.3